Calculated enthalpies of homolysis of N#Cc1coc(S)n1 (isolated molecules, 298.15 K, from a machine-learned potential, ±1.9 kJ/mol):

| bond | radicals formed | enthalpy of homolysis (kJ/mol) |
| --- | --- | --- |
| C-C | [C]#N + Sc1n[c]co1 | 573.5 |
| C-H | N#Cc1[c]oc(S)n1 + [H] (hydrogen atom) | 515.3 |
| C-S | N#Cc1co[c]n1 + [SH] (sulfanyl radical) | 397.5 |
| S-H | N#Cc1coc([S])n1 + [H] (hydrogen atom) | 344.9 |